Conformers of COC(=O)c1ccccc1C (calculated, gas phase, atoms numbered as in the SMILES, hydrogens last, ±0.4 kJ/mol)

conformer: shape | energy above the lowest (kJ/mol)
1: C1-O2-C3-O4 -1°; O2-C3-C5-C6 -8° | 0.0
2: C1-O2-C3-O4 0°; O2-C3-C5-C6 168° | 4.1